Proton affinities (calculated, gas phase, 298.15 K, ±2 kJ/mol)

Fc1coc(C(F)(F)F)n1

ion formed	atom	proton affinity (kJ/mol)
Fc1coc(C(F)(F)F)[nH+]1	N	792.0

COCC(=O)NCCl

ion formed	atom	proton affinity (kJ/mol)
COCC(=[OH+])NCCl	O	866.4